Computed isomers (gas phase, 298.15 K)

**C6H8N2O (±1.7 kJ/mol)**

| isomer | ΔH relative to the lowest isomer listed (kJ/mol) |
| --- | --- |
| CCOc1cnccn1 | 66.9 |
| CCOc1cccnn1 | 141.2 |
| Nc1cccc(NO)c1 | 159.7 |
| C1CCc2onnc2C1 | 160.8 |
| COc1nnccc1C | 135.2 |
| OC[C@@H]1Nc2c[nH]cc21 | 264.0 |
| CC(=O)Nc1cc[nH]c1 | 0.0 |
| c1nc2c([nH]1)COCC2 | 67.7 |
| CCOc1ncccn1 | 40.8 |
| c1n[nH]c2c1CCCO2 | 105.7 |
| OCCc1cccnn1 | 135.4 |
| c1noc2c1CCNC2 | 182.8 |

**C5H7BrN2S (±1.7 kJ/mol)**

| isomer | ΔH relative to the lowest isomer listed (kJ/mol) |
| --- | --- |
| CN(C)c1nscc1Br | 21.8 |
| CN(C)c1csc(Br)n1 | 15.2 |
| CN(C)c1nc(Br)cs1 | 0.0 |
| CC(C)c1nnsc1Br | 48.8 |

**C11H15N3O2S (±3 kJ/mol)**

| isomer | ΔH relative to the lowest isomer listed (kJ/mol) |
| --- | --- |
| CC[C@@H]1CCO[C@H](C(=O)Nc2ccncn2)S1 | 6.4 |
| O=C(Nc1cccc(NO)c1)N[C@@H]1CCCS1 | 98.0 |
| CC(C)(C)c1cc2[nH]ccc2c(S(N)(=O)=O)n1 | 0.0 |

**C5H9BrN2O2 (±0.8 kJ/mol)**

| isomer | ΔH relative to the lowest isomer listed (kJ/mol) |
| --- | --- |
| CN(C)CC(=O)O/N=C\Br | 0.0 |
| CN(C)CC(=O)O/N=C/Br | 11.3 |

**C12H17N5O4 (±1.3 kJ/mol)**

| isomer | ΔH relative to the lowest isomer listed (kJ/mol) |
| --- | --- |
| CCN(O)[C@@]1(NC(=O)[C@@H]2COc3nncnc32)CCCO1 | 0.0 |
| CCN(O)[C@@]1(NC(=O)[C@H]2COc3nncnc32)CCCO1 | 6.0 |

**C14H14ClN3O2 (±4 kJ/mol)**

| isomer | ΔH relative to the lowest isomer listed (kJ/mol) |
| --- | --- |
| NC(=O)c1cc(Cl)c(CCc2cccnc2)nc1CO | 0.0 |
| C#Cc1cc2c(NN)c(O)c(CCO)nc2cc1CCl | 272.7 |